# Boat cut from cubic boron nitride, B7H22N7, heated, 1.5 ps at each temperature, calculated

temperature (K),bonds left from before heating,pieces,outcome
300,100%,1,holds its shape
700,100%,1,holds its shape
1100,100%,1,holds its shape
1600,97%,1,holds its shape
2200,87%,3,loses a piece

Pieces at the end of 2200 K: B6H16N5, BH5N2 and H

* * *

# Cross cut from lithium fluoride, Li20F20

Root-mean-square spreads of the atoms along three axes (Å): as cut 2.5 × 2.5 × 2.4, relaxed 2.5 × 2.4 × 1.4

Energy released: 19.6 eV, ±2%

* * *

# Snowman cut from table salt, Na17Cl17, heated, 1.5 ps at each temperature

temperature (K)  bonds left from before heating  pieces  outcome
300              100%                            1       bends but holds
700              88%                             1       bends but holds
1100             85%                             1       rearranges
1600             58%                             1       loses its order
2200             35%                             1       loses its order

Relaxed (Å):
Cl (-3.00, -2.58, -3.04); Na (-2.53, -3.48, -0.62); Na (-2.53, -0.13, -2.01); Cl (-2.51, -1.14, 0.46); Na (-2.54, -0.07, 2.81); Cl (-2.79, -0.01, 5.46); Na (-2.70, 0.34, 8.10); Cl (-2.82, 0.43, 10.75); Cl (-2.31, 2.52, -1.74); Na (-3.56, 3.70, 0.25); Cl (-2.96, 2.58, 2.56); Na (-2.83, 2.70, 5.23); Cl (-3.04, 3.06, 7.84); Na (-2.80, 3.02, 10.45); Cl (-3.00, 6.19, 0.23); Na (-0.43, -2.85, -3.06); Cl (0.05, -3.81, -0.70); Cl (0.21, -0.36, -2.54); Na (0.45, -1.35, 0.46); Cl (0.15, -0.02, 2.84); Na (-0.09, 0.31, 5.45); Cl (0.06, 0.36, 8.09); Na (-0.24, 0.80, 10.66); Na (0.28, 2.29, -1.94); Cl (0.88, 3.66, 0.47); Na (-0.26, 2.60, 2.63); Cl (-0.13, 3.04, 5.25); Na (-0.29, 3.08, 7.91); Cl (-0.21, 3.40, 10.55); Na (-0.63, 5.65, -0.20); Na (2.83, -0.08, -2.38); Cl (2.97, -0.32, 0.17); Cl (2.87, 2.50, -2.53); Na (3.10, 2.27, 0.07)

* * *

# Stick-man cut from diamond, C24H34, heated, 1.5 ps at each temperature

| temperature (K) | bonds left from before heating | pieces | outcome |
| --- | --- | --- | --- |
| 300 | 100% | 1 | holds its shape |
| 700 | 100% | 1 | holds its shape |
| 1100 | 100% | 1 | holds its shape |
| 1600 | 100% | 1 | holds its shape |
| 2200 | 100% | 1 | bends but holds |

Relaxed (Å):
C -2.69 -0.49 -0.67
C -2.39 -1.30 5.85
C -1.61 -1.32 0.03
C -1.13 -2.04 6.32
C -1.88 0.09 -1.81
C -1.54 0.66 1.76
C -1.78 0.03 5.39
C -1.29 -1.17 -2.42
C -0.79 -0.35 0.89
C -0.69 -0.52 4.45
C -0.80 -1.49 7.72
C -0.55 0.83 -1.45
C -0.64 1.39 2.75
C -1.13 0.74 6.60
C -0.62 -1.77 -1.14
C 0.03 -1.49 5.40
C -0.37 -0.59 -3.48
C 0.13 0.23 -0.17
C 0.16 0.51 3.71
C -0.13 -0.17 7.35
C 0.71 -1.03 -0.79
C 0.92 -0.70 6.37
C 0.44 0.40 -2.62
C 1.51 -0.46 -1.95
H -3.48 -1.12 -1.09
H -3.17 0.23 -0.01
H -2.87 -1.80 5.00
H -3.13 -1.20 6.64
H -2.01 -2.16 0.60
H -1.23 -3.13 6.30
H -2.47 0.68 -2.52
H -2.02 1.41 1.13
H -2.35 0.14 2.30
H -2.49 0.69 4.90
H -2.05 -1.85 -2.82
H -0.15 -0.94 1.56
H -1.20 -1.12 3.69
H -1.70 -1.38 8.33
H -0.10 -2.13 8.26
H -0.68 1.91 -1.38
H -1.26 2.07 3.34
H 0.06 2.02 2.20
H -1.92 1.05 7.29
H -0.62 1.65 6.27
H -0.50 -2.85 -1.21
H 0.57 -2.27 4.87
H 0.28 -1.31 -3.98
H -0.97 -0.10 -4.24
H 0.89 0.91 0.21
H 0.67 1.17 4.42
H 0.95 -0.02 3.17
H 0.30 0.36 8.20
H 1.30 -1.62 -0.09
H 1.61 -1.36 6.89
H 1.51 0.08 5.88
H 0.84 1.24 -3.19
H 2.34 0.12 -1.55
H 1.93 -1.20 -2.64

* * *

# Windmill cut from cubic boron nitride, B13H32N13, heated, 1.5 ps at each temperature

| temperature (K) | bonds left from before heating | pieces | outcome |
| --- | --- | --- | --- |
| 300 | 97% | 1 | bends but holds |
| 700 | 95% | 1 | holds its shape |
| 1100 | 94% | 2 | loses a piece |
| 1600 | 84% | 4 | breaks up |
| 2200 | 84% | 4 | breaks up |

Pieces at the end of 1100 K: B13H31N13 and H

* * *

# Windmill cut from lithium fluoride, Li17F17, heated, 1.5 ps at each temperature

temperature (K)  bonds left from before heating  pieces  outcome
300              92%                             1       bends but holds
700              73%                             1       rearranges
1100             67%                             1       loses its order and draws into a ball
1600             29%                             1       loses its order
2200             21%                             2       loses its order and sheds a piece

Pieces at the end of 2200 K: Li13F13 and Li4F4

Relaxed (Å):
Li (-4.06, -1.53, -1.92); F (-5.04, -1.27, -0.58); F (-2.49, -1.07, -1.28); Li (-3.64, -0.66, 0.25); F (-2.43, 0.39, 1.00); Li (-1.39, 0.51, 2.42); F (-0.76, -0.19, 3.98); Li (0.27, -1.55, 4.20); F (1.80, -1.03, 3.64); F (0.27, -2.17, -6.64); Li (0.22, -1.41, -5.11); F (-0.78, -1.33, -3.60); Li (-0.81, -1.47, -1.86); F (0.12, -0.60, -0.58); Li (0.71, -1.11, -7.89); F (0.82, 0.36, -4.88); Li (-0.55, 0.47, -3.73); F (-0.77, 1.26, -2.15); Li (-1.48, 0.44, -0.61); F (0.24, 1.06, 1.91); Li (0.97, 0.66, 3.56); F (1.26, 0.47, -7.94); Li (1.89, 1.07, -6.44); F (2.43, 0.37, -2.31); Li (0.91, 1.01, -1.54); F (1.84, 1.67, -0.10); Li (1.17, -0.06, 0.73); F (3.26, 1.39, -5.42); Li (2.50, 0.69, -4.06); Li (3.12, 0.44, -0.66); F (2.94, -0.48, 0.90); Li (1.71, 2.14, 1.59); Li (3.08, -0.19, 2.65); F (2.53, 1.50, 3.04)